A relaxed molecule, computed positions (bohr). Atoms in no particular order

atom x y z
H1 0.996 -5.811 2.638
C2 -3.532 -3.845 -1.617
C3 -0.812 -5.840 1.646
H4 -2.189 -1.123 2.604
C5 -0.972 -3.702 -0.291
H6 1.100 -2.551 -3.639
C7 -0.230 5.774 -0.271
N8 -0.449 3.389 1.039
H9 -1.279 7.205 0.767
H10 5.662 6.068 -2.011
C11 0.283 3.403 3.683
H12 3.002 -3.949 -1.266
H13 -1.009 5.515 -2.157
H14 -2.318 -5.685 3.048
H15 -0.062 5.284 4.432
C16 1.167 -4.020 -2.206
H17 2.287 2.982 3.943
H18 -0.999 -7.669 0.714
H19 -3.707 -2.385 -3.049
H20 -0.827 2.060 4.768
H21 -3.752 -5.687 -2.517
H22 4.048 3.246 -1.172
C23 -0.769 1.212 -0.340
H24 1.008 -5.855 -3.134
C25 3.828 5.152 -1.937
H26 -5.070 -3.623 -0.257
O27 -1.112 1.270 -2.619
H28 1.085 -1.261 2.232
H29 3.038 5.003 -3.838
C30 -0.694 -1.223 1.178
O31 2.272 6.661 -0.369

SMILES: COCN(C)C(=O)CC(C)(C)C